Conformers (calculated, gas phase, atoms numbered as in the SMILES, hydrogens last, ±0.1 kcal/mol)

**C[Si](C)(C)/C=C\c1cccc(OC(F)(F)F)c1**

| conformer | shape | ΔE (kcal/mol) |
| --- | --- | --- |
| 1 | C1-Si2-C5-C6 31°; C5-C6-C7-C8 -134°; C10-C11-O12-C13 96°; C11-O12-C13-F14 63° | 0.00 |
| 2 | C1-Si2-C5-C6 -32°; C5-C6-C7-C8 -54°; C10-C11-O12-C13 92°; C11-O12-C13-F14 61° | 0.63 |
| 3 | C1-Si2-C5-C6 30°; C5-C6-C7-C8 47°; C10-C11-O12-C13 93°; C11-O12-C13-F14 60° | 0.71 |
| 4 | C1-Si2-C5-C6 92°; C5-C6-C7-C8 143°; C10-C11-O12-C13 9°; C11-O12-C13-F14 176° | 0.94 |
| 5 | C1-Si2-C5-C6 -149°; C5-C6-C7-C8 -55°; C10-C11-O12-C13 174°; C11-O12-C13-F14 64° | 1.09 |

**C=Cc1n[nH]c2c1[C@@H](CO)[C@@H](CC)C2**

| conformer | shape | ΔE (kcal/mol) |
| --- | --- | --- |
| 1 | C1-C2-C3-N4 -176°; C7-C8-C9-O10 55°; C8-C9-O10-H22 -60°; C8-C11-C12-C13 -174° | 0.00 |
| 2 | C1-C2-C3-N4 -175°; C7-C8-C9-O10 -65°; C8-C9-O10-H22 57°; C8-C11-C12-C13 -64° | 1.08 |
| 3 | C1-C2-C3-N4 -1°; C7-C8-C9-O10 55°; C8-C9-O10-H22 -59°; C8-C11-C12-C13 -174° | 1.60 |
| 4 | C1-C2-C3-N4 -176°; C7-C8-C9-O10 59°; C8-C9-O10-H22 -163°; C8-C11-C12-C13 -173° | 1.91 |